# Bond strengths, calculated (gas phase, 298.15 K, some bonds left out, ±0.5 kcal/mol)

## OB(O)C1CCC(O)C1

bond	radicals formed	bond dissociation enthalpy (kcal/mol)
B-O	[OH] (hydroxyl radical) + O[B]C1CCC(O)C1	155.3
O-H	[O]B(O)C1CCC(O)C1 + [H] (hydrogen atom)	117.9
O-H	[O]C1CCC(B(O)O)C1 + [H] (hydrogen atom)	108.5
C-H	OB(O)C1C[CH]C(O)C1 + [H] (hydrogen atom)	105.0
C-B	O[B]O + OC1C[CH]CC1	102.0
C-H	OB(O)C1[CH]C(O)CC1 + [H] (hydrogen atom)	100.7
C-H	OB(O)C1CC[C](O)C1 + [H] (hydrogen atom)	98.3
C-O	OB(O)C1C[CH]CC1 + [OH] (hydroxyl radical)	97.2
C-H	OB(O)C1[CH]CC(O)C1 + [H] (hydrogen atom)	96.1
C-H	OB(O)[C]1CCC(O)C1 + [H] (hydrogen atom)	93.1

## C[Si](C)(C)C1CN1F

bond	radicals formed	bond dissociation enthalpy (kcal/mol)
C-H	C[Si](C)(C)C1[CH]N1F + [H] (hydrogen atom)	104.0
C-H	[CH2][Si](C)(C)C1CN1F + [H] (hydrogen atom)	101.4
C-H	C[Si](C)(C)[C]1CN1F + [H] (hydrogen atom)	97.6
C-Si	C[Si](C)C + FN1[CH]C1	97.3
C-Si	[CH3] (methyl radical) + C[Si](C)C1CN1F	92.9
F-N	C[Si](C)(C)C1C[N]1 + [F] (fluorine atom)	67.4

## O=[N+]([O-])CO[N+](=O)[O-]

bond	radicals formed	bond dissociation enthalpy (kcal/mol)
C-O	[CH2][N+](=O)[O-] + [O][N+](=O)[O-]	78.7
C-N	O=[N+][O-] + [CH2]O[N+](=O)[O-]	57.0
N-O	[O]C[N+](=O)[O-] + O=[N+][O-]	38.1

## NC(=O)NCF

bond	radicals formed	bond dissociation enthalpy (kcal/mol)
C-F	[CH2]NC(N)=O + [F] (fluorine atom)	110.6
N-H	[NH]C(=O)NCF + [H] (hydrogen atom)	109.2
N-H	NC(=O)[N]CF + [H] (hydrogen atom)	105.9
C-H	NC(=O)N[CH]F + [H] (hydrogen atom)	98.9
C-N	[NH2] (amino radical) + O=[C]NCF	98.4
C-N	[NH]C(N)=O + [CH2]F	97.7
C-N	N[C]=O + [NH]CF	94.3